**Computed conformers (gas phase, atoms numbered as in the SMILES, hydrogens last, machine-learned potential, ±0.4 kJ/mol)**

CC(=O)N[C@@H]1CC[C@H](S(C)(=O)=O)[C@H](N)C1:

conformer: shape | energy above the lowest (kJ/mol)
- 1: C1-C2-N4-C5 173°; C2-N4-C5-C6 -78°; C7-C8-S9-C10 175°; C8-C13-N14-H30 167°; N4 on C5 axial; S9 on C8 equatorial; N14 on C13 axial; hydrogen bond N4-H···N14 2.12 Å; hydrogen bond N14-H···O11 2.08 Å | 0.0
- 2: C1-C2-N4-C5 -176°; C2-N4-C5-C6 -157°; C7-C8-S9-C10 85°; C8-C13-N14-H30 -69°; N4 on C5 equatorial; S9 on C8 axial; N14 on C13 equatorial; hydrogen bond N14-H···O12 2.11 Å | 16.2
- 3: C1-C2-N4-C5 177°; C2-N4-C5-C6 -78°; C7-C8-S9-C10 64°; C8-C13-N14-H30 -58°; hydrogen bond N4-H···O12 2.02 Å; hydrogen bond N14-H···O11 2.25 Å | 27.6
- 4: C1-C2-N4-C5 -176°; C2-N4-C5-C6 -157°; C7-C8-S9-C10 59°; C8-C13-N14-H30 177°; hydrogen bond N14-H···O11 2.24 Å | 28.6
- 5: C1-C2-N4-C5 175°; C2-N4-C5-C6 -76°; C7-C8-S9-C10 72°; C8-C13-N14-H30 -35° | 29.7

C[C@@]12CCN[C@@H]1CC[C@@H](CCCc1ccncc1)[C@@H]2C(=O)O:

- 1: C8-C9-C10-C11 -69°; C9-C10-C11-C12 -177°; C10-C11-C12-C13 -65°; C11-C12-C13-C14 105°; C9-C19-C20-O21 -50°; C1 on C2 equatorial; C3 on C2 axial; N5 on C6 equatorial; C10 on C9 equatorial; C20 on C19 equatorial | 0.0
- 2: C8-C9-C10-C11 -65°; C9-C10-C11-C12 -72°; C10-C11-C12-C13 69°; C11-C12-C13-C14 60°; C9-C19-C20-O21 132°; C1 on C2 equatorial; C3 on C2 axial; N5 on C6 equatorial; C10 on C9 equatorial; C20 on C19 equatorial | 0.3
- 3: C8-C9-C10-C11 -67°; C9-C10-C11-C12 -176°; C10-C11-C12-C13 180°; C11-C12-C13-C14 88°; C9-C19-C20-O21 -50°; C1 on C2 equatorial; C3 on C2 axial; N5 on C6 equatorial; C10 on C9 equatorial; C20 on C19 equatorial | 0.9
- 4: C8-C9-C10-C11 -70°; C9-C10-C11-C12 -179°; C10-C11-C12-C13 60°; C11-C12-C13-C14 -109°; C9-C19-C20-O21 -53°; C1 on C2 equatorial; C3 on C2 axial; N5 on C6 equatorial; C10 on C9 equatorial; C20 on C19 equatorial | 1.9
- 5: C8-C9-C10-C11 -63°; C9-C10-C11-C12 -174°; C10-C11-C12-C13 -179°; C11-C12-C13-C14 -94°; C9-C19-C20-O21 -52°; C1 on C2 equatorial; C3 on C2 axial; N5 on C6 equatorial; C10 on C9 equatorial; C20 on C19 equatorial | 2.3

C[C@@]12CCN[C@@H]1CC[C@H](CCCc1ccncc1)[C@@H]2C(=O)O:

- 1: C8-C9-C10-C11 -176°; C9-C10-C11-C12 163°; C10-C11-C12-C13 -65°; C11-C12-C13-C14 -69°; C9-C19-C20-O21 152°; C1 on C2 axial; C3 on C2 equatorial; N5 on C6 axial; C10 on C9 equatorial; C20 on C19 axial | 0.0
- 2: C8-C9-C10-C11 79°; C9-C10-C11-C12 -180°; C10-C11-C12-C13 -180°; C11-C12-C13-C14 -92°; C9-C19-C20-O21 -116°; C1 on C2 equatorial; C3 on C2 axial; N5 on C6 equatorial; C10 on C9 axial; C20 on C19 equatorial | 0.9
- 3: C8-C9-C10-C11 78°; C9-C10-C11-C12 -178°; C10-C11-C12-C13 179°; C11-C12-C13-C14 93°; C9-C19-C20-O21 -118°; C1 on C2 equatorial; C3 on C2 axial; N5 on C6 equatorial; C10 on C9 axial; C20 on C19 equatorial | 1.0
- 4: C8-C9-C10-C11 -177°; C9-C10-C11-C12 -56°; C10-C11-C12-C13 -56°; C11-C12-C13-C14 118°; C9-C19-C20-O21 161°; C1 on C2 axial; C3 on C2 equatorial; N5 on C6 axial; C10 on C9 equatorial; C20 on C19 axial | 2.6
- 5: C8-C9-C10-C11 -177°; C9-C10-C11-C12 -58°; C10-C11-C12-C13 -177°; C11-C12-C13-C14 95°; C9-C19-C20-O21 161°; C1 on C2 axial; C3 on C2 equatorial; N5 on C6 axial; C10 on C9 equatorial; C20 on C19 axial | 4.1